# Deprotonation enthalpies (computed, gas phase, 298.15 K, machine-learned potential, ±2 kJ/mol)

## C=CNC(C(=O)O)c1ccc(C(F)(F)F)cc1

ion formed: atom; deprotonation enthalpy (kJ/mol)
C=CNC(C(=O)[O-])c1ccc(C(F)(F)F)cc1: O; 1359
C=C[N-]C(C(=O)O)c1ccc(C(F)(F)F)cc1: N; 1415
C=CN[C-](C(=O)O)c1ccc(C(F)(F)F)cc1: C; 1417

## C=CNC(O)C(=O)O

C=CNC(O)C(=O)[O-]: O; 1383
C=C[N-]C(O)C(=O)O: N; 1445
C=CN[C-](O)C(=O)O: C; 1527